Geometry and vibrations, calculated (isolated molecules, Å, at the energy minimum)

COC/C=C/[N+](=O)[O-], C4H7NO3

Frequencies (harmonic, cm-1): 64, 79, 116, 155, 224, 255, 263, 336, 528, 598, 681, 775, 851, 925, 970, 1008, 1048, 1074, 1176, 1189, 1235, 1266, 1270, 1301, 1394, 1426, 1482, 1502, 1502, 1520, 1590, 1720, 2971, 2997, 3004, 3064, 3153, 3200, 3279
Zero-point energy: 306 kJ/mol
Entropy at 298.15 K (vibrations below 60 cm^-1 counted as 60): 384.8 J/(mol K)
Rotational constants (GHz): 6.486, 0.859, 0.766

15
COC/C=C/[N+](=O)[O-] C4H7NO3
C -1.116 -2.130 1.041
O -0.798 -0.905 0.415
C 0.585 -0.683 0.391
C 0.888 0.616 -0.266
C -0.051 1.420 -0.747
N 0.321 2.679 -1.375
O -0.607 3.358 -1.796
O 1.503 2.985 -1.448
H -2.196 -2.230 1.018
H -0.663 -2.971 0.510
H -0.773 -2.140 2.079
H 0.996 -0.673 1.410
H 1.099 -1.488 -0.150
H 1.925 0.911 -0.352
H -1.112 1.252 -0.729

COC/C=C\[N+](=O)[O-], C4H7NO3

Frequencies (harmonic, cm-1): 36, 105, 130, 132, 238, 273, 365, 372, 455, 631, 643, 784, 822, 933, 956, 1006, 1047, 1066, 1173, 1189, 1211, 1250, 1260, 1350, 1399, 1414, 1479, 1492, 1501, 1518, 1584, 1710, 3000, 3005, 3036, 3060, 3149, 3186, 3262
Zero-point energy: 306 kJ/mol
Entropy at 298.15 K (vibrations below 60 cm^-1 counted as 60): 379.8 J/(mol K)
Rotational constants (GHz): 6.821, 0.911, 0.813

15
COC/C=C\[N+](=O)[O-] C4H7NO3
C 0.846 1.361 -2.189
O -0.153 0.542 -1.623
C 0.173 0.180 -0.301
C -0.950 -0.666 0.200
C -1.126 -1.204 1.404
N -0.181 -1.034 2.487
O 0.859 -0.422 2.267
O -0.494 -1.523 3.564
H 1.812 0.848 -2.208
H 0.539 1.588 -3.205
H 0.955 2.293 -1.627
H 1.118 -0.373 -0.266
H 0.303 1.065 0.331
H -1.727 -0.858 -0.529
H -1.975 -1.798 1.695

CC[C@@H]1C[C@@H](NN)CCN1, C7H17N3

Frequencies (harmonic, cm-1): 71, 102, 115, 161, 196, 219, 254, 282, 315, 345, 356, 450, 473, 514, 559, 667, 760, 802, 809, 844, 861, 900, 926, 937, 969, 1004, 1026, 1044, 1056, 1107, 1121, 1131, 1149, 1167, 1188, 1208, 1259, 1273, 1297, 1319, 1331, 1358, 1363, 1378, 1386, 1391, 1404, 1413, 1418, 1470, 1477, 1484, 1494, 1500, 1502, 1511, 1517, 1671, 2952, 3005, 3008, 3027, 3028, 3040, 3050, 3052, 3063, 3096, 3101, 3109, 3136, 3450, 3463, 3467, 3584
Zero-point energy: 658 kJ/mol
Entropy at 298.15 K (vibrations below 60 cm^-1 counted as 60): 420.7 J/(mol K)
Rotational constants (GHz): 2.469, 0.768, 0.688

27
CC[C@@H]1C[C@@H](NN)CCN1 C7H17N3
C 2.377 2.473 -0.509
C 2.230 1.003 -0.143
C 0.782 0.542 -0.068
C 0.687 -0.896 0.445
C -0.747 -1.419 0.466
N -1.482 -0.712 1.517
N -2.740 -1.346 1.753
C -1.416 -1.188 -0.884
C -1.253 0.256 -1.342
N 0.137 0.708 -1.369
H 3.425 2.766 -0.546
H 1.877 3.102 0.228
H 1.924 2.674 -1.476
H 2.755 0.381 -0.875
H 2.706 0.809 0.821
H 0.241 1.194 0.625
H 1.129 -0.971 1.444
H 1.282 -1.539 -0.212
H -0.732 -2.498 0.675
H -0.919 -0.724 2.361
H -2.647 -2.108 2.417
H -3.363 -0.660 2.152
H -0.957 -1.857 -1.618
H -2.471 -1.453 -0.809
H -1.680 0.390 -2.336
H -1.796 0.914 -0.662
H 0.650 0.158 -2.053

CC[C@@H]1C[C@H](NN)CCN1, C7H17N3

Frequencies (harmonic, cm-1): 81, 92, 135, 149, 193, 240, 258, 296, 329, 367, 389, 441, 469, 492, 526, 583, 776, 803, 831, 849, 869, 914, 932, 960, 964, 1020, 1044, 1065, 1090, 1103, 1151, 1160, 1171, 1180, 1185, 1220, 1259, 1276, 1296, 1304, 1317, 1337, 1348, 1358, 1383, 1404, 1412, 1420, 1428, 1477, 1492, 1494, 1497, 1509, 1510, 1516, 1518, 1681, 2891, 2900, 2934, 3023, 3030, 3039, 3042, 3072, 3083, 3086, 3095, 3112, 3122, 3417, 3517, 3520, 3566
Zero-point energy: 658 kJ/mol
Entropy at 298.15 K (vibrations below 60 cm^-1 counted as 60): 419.3 J/(mol K)
Rotational constants (GHz): 2.136, 0.793, 0.610

27
CC[C@@H]1C[C@H](NN)CCN1 C7H17N3
C -3.010 1.323 0.659
C -1.760 1.072 1.491
C -0.511 0.818 0.662
C -0.605 -0.457 -0.168
C 0.682 -0.711 -0.939
N 0.567 -1.975 -1.655
N 1.566 -2.177 -2.653
C 1.866 -0.725 0.015
C 1.894 0.558 0.829
N 0.638 0.697 1.554
H -3.302 0.438 0.095
H -3.849 1.598 1.295
H -2.850 2.135 -0.052
H -1.574 1.940 2.131
H -1.909 0.219 2.157
H -0.380 1.666 -0.036
H -1.441 -0.386 -0.867
H -0.791 -1.300 0.502
H 0.827 0.123 -1.650
H -0.321 -2.003 -2.137
H 2.367 -2.597 -2.205
H 1.869 -1.284 -3.037
H 2.802 -0.833 -0.537
H 1.762 -1.582 0.684
H 2.076 1.408 0.152
H 2.709 0.530 1.550
H 0.677 1.507 2.160

Brc1ccc(/C=N/C2CCC2)c(/N=C/c2ccnnc2)c1, C16H15BrN4

Frequencies (harmonic, cm-1): 22, 30, 31, 46, 57, 62, 84, 110, 130, 159, 172, 201, 225, 254, 258, 291, 337, 369, 373, 382, 419, 466, 509, 519, 542, 589, 601, 635, 658, 678, 702, 749, 765, 787, 790, 844, 865, 869, 878, 899, 921, 922, 934, 945, 948, 980, 988, 994, 999, 1009, 1016, 1068, 1068, 1102, 1107, 1112, 1135, 1158, 1180, 1202, 1207, 1238, 1251, 1252, 1261, 1266, 1272, 1288, 1291, 1308, 1314, 1354, 1365, 1403, 1416, 1428, 1479, 1489, 1492, 1512, 1518, 1592, 1605, 1628, 1631, 1679, 1686, 2982, 3046, 3059, 3068, 3070, 3075, 3123, 3130, 3142, 3175, 3196, 3203, 3204, 3216, 3218
Zero-point energy: 737 kJ/mol
Entropy at 298.15 K (vibrations below 60 cm^-1 counted as 60): 603.9 J/(mol K)
Rotational constants (GHz): 0.174, 0.151, 0.083

36
Brc1ccc(/C=N/C2CCC2)c(/N=C/c2ccnnc2)c1 C16H15BrN4
Br -5.816 1.544 -0.231
C -3.968 1.319 0.077
C -3.355 2.030 1.104
C -1.992 1.875 1.301
C -1.234 1.025 0.493
C 0.214 0.886 0.706
N 0.800 1.451 1.686
C 2.224 1.275 1.787
C 2.773 0.821 3.156
C 3.952 1.798 2.953
C 3.070 2.557 1.937
C -1.879 0.296 -0.517
N -1.110 -0.554 -1.335
C -1.578 -1.702 -1.630
C -0.843 -2.612 -2.514
C 0.371 -2.289 -3.092
C 0.959 -3.254 -3.899
N 0.423 -4.452 -4.142
N -0.747 -4.766 -3.590
C -1.353 -3.879 -2.806
C -3.251 0.455 -0.733
H -3.934 2.698 1.723
H -1.483 2.416 2.085
H 0.758 0.283 -0.025
H 2.620 0.642 0.983
H 2.107 1.165 3.945
H 2.985 -0.237 3.289
H 4.796 1.312 2.466
H 4.310 2.346 3.820
H 3.531 2.966 1.041
H 2.475 3.326 2.428
H -2.529 -2.066 -1.227
H 0.832 -1.328 -2.918
H 1.908 -3.078 -4.384
H -2.299 -4.206 -2.391
H -3.739 -0.064 -1.545

Brc1ccc(/C=N\C2CCC2)c(/N=C/c2ccnnc2)c1, C16H15BrN4

Frequencies (harmonic, cm-1): 18, 27, 38, 47, 61, 67, 101, 115, 126, 157, 164, 221, 251, 259, 268, 285, 324, 372, 377, 394, 455, 469, 511, 543, 573, 599, 611, 614, 660, 683, 699, 762, 767, 769, 793, 828, 864, 869, 877, 894, 915, 918, 928, 936, 948, 964, 977, 984, 994, 1009, 1016, 1066, 1069, 1101, 1104, 1108, 1131, 1158, 1165, 1202, 1204, 1231, 1248, 1254, 1265, 1267, 1274, 1286, 1296, 1308, 1310, 1365, 1380, 1400, 1416, 1426, 1478, 1489, 1491, 1512, 1516, 1593, 1602, 1627, 1632, 1679, 1686, 3024, 3045, 3059, 3071, 3075, 3117, 3119, 3128, 3141, 3174, 3196, 3197, 3203, 3216, 3217
Zero-point energy: 738 kJ/mol
Entropy at 298.15 K (vibrations below 60 cm^-1 counted as 60): 598.2 J/(mol K)
Rotational constants (GHz): 0.205, 0.149, 0.092

36
Brc1ccc(/C=N\C2CCC2)c(/N=C/c2ccnnc2)c1 C16H15BrN4
Br -3.601 -4.059 0.022
C -2.072 -2.963 0.159
C -1.275 -3.041 1.293
C -0.147 -2.233 1.375
C 0.195 -1.356 0.347
C 1.429 -0.533 0.385
N 1.878 0.188 1.336
C 1.128 0.354 2.557
C 1.744 -0.266 3.832
C 1.322 1.007 4.598
C 1.258 1.732 3.236
C -0.632 -1.293 -0.786
N -0.259 -0.420 -1.823
C -1.160 0.293 -2.374
C -0.840 1.195 -3.484
C 0.438 1.349 -3.991
C 0.593 2.249 -5.037
N -0.407 2.957 -5.568
N -1.638 2.809 -5.085
C -1.843 1.961 -4.080
C -1.765 -2.102 -0.883
H -1.523 -3.728 2.088
H 0.493 -2.302 2.243
H 2.020 -0.557 -0.527
H 0.076 0.072 2.463
H 1.359 -1.229 4.166
H 2.826 -0.323 3.723
H 0.333 0.896 5.040
H 2.006 1.394 5.347
H 0.464 2.456 3.067
H 2.219 2.172 2.975
H -2.200 0.280 -2.034
H 1.270 0.794 -3.584
H 1.559 2.427 -5.486
H -2.869 1.897 -3.738
H -2.378 -2.079 -1.773